Proton affinities (computed, gas phase, 298.15 K, ±0.02 eV)

NC(=O)CCC(=O)S:

ion formed           atom  proton affinity (eV)
NC(=[OH+])CCC(=O)S   O     9.493
NC(=O)CCC(=O)[SH2+]  S     8.338

NC(=O)CCC(N)=O:

ion formed          atom  proton affinity (eV)
NC(=O)CCC(N)=[OH+]  O     9.852

O=C(O)CCC(=O)Cl:

ion formed           atom  proton affinity (eV)
O=C(Cl)CCC(O)=[OH+]  O     8.501

O=CCCC(=O)B(O)O:

ion formed            atom  proton affinity (eV)
O=CCCC(=[OH+])B(O)O   O     9.096
O=CCCC(=O)B(O)[OH2+]  O     8.133

O=CCCC(=O)Br:

ion formed        atom  proton affinity (eV)
O=C(Br)CCC=[OH+]  O     8.336

O=CCCC(=O)C(F)F:

ion formed           atom  proton affinity (eV)
O=C(CCC=[OH+])C(F)F  O     8.485

O=CCCC(=O)C=O:

ion formed         atom  proton affinity (eV)
O=CCCC(=[OH+])C=O  O     8.592
O=CC(=O)CCC=[OH+]  O     8.484

O=CCCC(=O)S:

ion formed        atom  proton affinity (eV)
O=CCCC(=[OH+])S   O     8.866
O=CCCC(=O)[SH2+]  S     8.035

C=CCC(=O)CC(=O)S:

ion formed            atom  proton affinity (eV)
C=CCC(=[OH+])CC(=O)S  O     8.908
C=CCC(=O)CC(=[OH+])S  O     8.906

CC#CC(=O)CC(=O)O:

ion formed            atom  proton affinity (eV)
CC#CC(=[OH+])CC(=O)O  O     8.546

CC(=O)C(=O)CC(N)=O:

ion formed              atom  proton affinity (eV)
CC(=O)C(=O)CC(N)=[OH+]  O     9.200

CC(=O)CC(=O)Br:

ion formed          atom  proton affinity (eV)
CC(=[OH+])CC(=O)Br  O     8.484